**Effects of one substituent (computed, gas phase, 298.15 K, from a machine-learned potential, ±0.02 eV)**

Bond dissociation enthalpy

substituent	molecule	product	bond dissociation enthalpy (eV)
tert-butyl	CC(C)(C)c1cocc1CN	CC(C)(C)c1[c]occ1CN + [H]	5.149
aminomethyl	NCc1cocc1CN	NCc1[c]occ1CN + [H]	5.172
cyclopropyl	NCc1cocc1C1CC1	NCc1co[c]c1C1CC1 + [H]	5.176
H	NCc1ccoc1	NCc1c[c]oc1 + [H]	5.181
methyl	Cc1cocc1CN	Cc1[c]occ1CN + [H]	5.185
mercapto	NCc1cocc1S	NCc1co[c]c1S + [H]	5.230
trifluoromethyl	NCc1cocc1C(F)(F)F	NCc1co[c]c1C(F)(F)F + [H]	5.244
acetoxy	CC(=O)Oc1cocc1CN	CC(=O)Oc1[c]occ1CN + [H]	5.245
carboxy	NCc1cocc1C(=O)O	NCc1co[c]c1C(=O)O + [H]	5.251
hydroxy	NCc1cocc1O	NCc1co[c]c1O + [H]	5.253
carbamoyl	NCc1cocc1C(N)=O	NCc1co[c]c1C(N)=O + [H]	5.260
acetamido	CC(=O)Nc1cocc1CN	CC(=O)Nc1[c]occ1CN + [H]	5.269

substituent	molecule	product	bond dissociation enthalpy (eV)
isopropyl	CC(C)c1cc2cccc(C(C)C)c2[nH]1	CC(C)c1[c]c2cccc(C(C)C)c2[nH]1 + [H]	5.177
phenyl	CC(C)c1cccc2cc(-c3ccccc3)[nH]c12	CC(C)c1cccc2[c]c(-c3ccccc3)[nH]c12 + [H]	5.183
aminomethyl	CC(C)c1cccc2cc(CN)[nH]c12	CC(C)c1cccc2[c]c(CN)[nH]c12 + [H]	5.191
cyclopropyl	CC(C)c1cccc2cc(C3CC3)[nH]c12	CC(C)c1cccc2[c]c(C3CC3)[nH]c12 + [H]	5.191
methylthio	CSc1cc2cccc(C(C)C)c2[nH]1	CSc1[c]c2cccc(C(C)C)c2[nH]1 + [H]	5.208
formyl	CC(C)c1cccc2cc(C=O)[nH]c12	CC(C)c1cccc2[c]c(C=O)[nH]c12 + [H]	5.209
mercapto	CC(C)c1cccc2cc(S)[nH]c12	CC(C)c1cccc2[c]c(S)[nH]c12 + [H]	5.219
acetamido	CC(=O)Nc1cc2cccc(C(C)C)c2[nH]1	CC(=O)Nc1[c]c2cccc(C(C)C)c2[nH]1 + [H]	5.220
ethynyl	C#Cc1cc2cccc(C(C)C)c2[nH]1	C#Cc1[c]c2cccc(C(C)C)c2[nH]1 + [H]	5.222
methoxycarbonyl	COC(=O)c1cc2cccc(C(C)C)c2[nH]1	COC(=O)c1[c]c2cccc(C(C)C)c2[nH]1 + [H]	5.225
hydroxy	CC(C)c1cccc2cc(O)[nH]c12	CC(C)c1cccc2[c]c(O)[nH]c12 + [H]	5.227
chloro	CC(C)c1cccc2cc(Cl)[nH]c12	CC(C)c1cccc2[c]c(Cl)[nH]c12 + [H]	5.249

Deprotonation enthalpy

substituent	molecule	product	deprotonation enthalpy (eV)
formyl	NC(=O)CC=C=CC=O	NC(=O)[CH-]C=C=CC=O	15.054
methylsulfinyl	CS(=O)C=C=CCC(N)=O	CS(=O)C=C=C[CH-]C(N)=O	15.187
amino	NC=C=CCC(N)=O	NC=C=C[CH-]C(N)=O	15.430
dimethylphosphino	CP(C)C=C=CCC(N)=O	CP(C)C=C=C[CH-]C(N)=O	15.513
H	C=C=CCC(N)=O	C=C=C[CH-]C(N)=O	15.572
tert-butyl	CC(C)(C)C=C=CCC(N)=O	CC(C)(C)C=C=C[CH-]C(N)=O	15.586